Reaction enthalpies from bond strengths (calculated, gas phase, 298.15 K, bond dissociation enthalpies in kJ/mol, ±2 kJ/mol)

NCN1CCN(O)CC1 + hydrogen sulfide (S) → ON1CCN(S)CC1 + methylamine (CN)
Broken: N-C in NCN1CCN(O)CC1 321, S-H in hydrogen sulfide (S) 380
Formed: N-S in ON1CCN(S)CC1 262, C-H in methylamine (CN) 388
ΔH = 701 - 650 = 51 kJ/mol

CCC(=O)OCC#N + chlorine (ClCl) → CCC(=O)OC(Cl)C#N + hydrogen chloride (Cl)
Broken: C-H in CCC(=O)OCC#N 378, Cl-Cl in chlorine (ClCl) 242
Formed: C-Cl in CCC(=O)OC(Cl)C#N 291, H-Cl in hydrogen chloride (Cl) 431
ΔH = 620 - 722 = -102 kJ/mol

Cc1ccc(C(=O)O)c([N+](=O)[O-])c1 + chloromethane (CCl) → Cc1ccc(C)c([N+](=O)[O-])c1 + O=C(O)Cl
Broken: C-C in Cc1ccc(C(=O)O)c([N+](=O)[O-])c1 428, C-Cl in chloromethane (CCl) 350
Formed: C-C in Cc1ccc(C)c([N+](=O)[O-])c1 437, C-Cl in O=C(O)Cl 352
ΔH = 778 - 789 = -11 kJ/mol